Electron affinities of radicals, computed (gas phase, 298.15 K, from a machine-learned potential, ±0.02 eV)

{"radical": "[NH]C(=O)C1CCC(O)C1", "anion": "[NH-]C(=O)C1CCC(O)C1", "electron_affinity_ev": 3.370}
{"radical": "NC(=O)[C]1CCC(O)C1", "anion": "NC(=O)[C-]1CCC(O)C1", "electron_affinity_ev": 1.486}
{"radical": "NC(=O)C1CCC([O])C1", "anion": "NC(=O)C1CCC([O-])C1", "electron_affinity_ev": 2.930}
{"radical": "[NH]C1CCC(N)C1", "anion": "[NH-]C1CCC(N)C1", "electron_affinity_ev": 0.858}
{"radical": "[NH]C1CCC(O)C1", "anion": "[NH-]C1CCC(O)C1", "electron_affinity_ev": 1.488}
{"radical": "NC1CCC([O])C1", "anion": "NC1CCC([O-])C1", "electron_affinity_ev": 2.134}